# Conformers of O=C(N[C@@H]1CC[C@@H]2CCCC[C@@H]2C1)N[C@@H]1Cc2ccccc2O1 (calculated, gas phase, atoms numbered as in the SMILES, hydrogens last, ±0.1 kcal/mol)

conformer  shape                                                                                                                                                                            ΔE (kcal/mol)
1          O1-C2-N3-C4 13°; C2-N3-C4-C5 -163°; O1-C2-N14-C15 12°; C2-N14-C15-C16 -79°; N3 on C4 equatorial; C8 on C7 axial; C11 on C12 equatorial; C6 on C7 equatorial; C13 on C12 axial    0.00
2          O1-C2-N3-C4 12°; C2-N3-C4-C5 -160°; O1-C2-N14-C15 13°; C2-N14-C15-C16 -80°; N3 on C4 equatorial; C8 on C7 axial; C11 on C12 equatorial; C6 on C7 equatorial; C13 on C12 axial    0.00
3          O1-C2-N3-C4 158°; C2-N3-C4-C5 -65°; O1-C2-N14-C15 12°; C2-N14-C15-C16 -79°; N3 on C4 equatorial; C8 on C7 axial; C11 on C12 equatorial; C6 on C7 equatorial; C13 on C12 axial    0.96
4          O1-C2-N3-C4 -5°; C2-N3-C4-C5 65°; O1-C2-N14-C15 -167°; C2-N14-C15-C16 55°; N3 on C4 equatorial; C8 on C7 axial; C11 on C12 equatorial; C6 on C7 equatorial; C13 on C12 axial     1.20
5          O1-C2-N3-C4 -157°; C2-N3-C4-C5 -172°; O1-C2-N14-C15 -9°; C2-N14-C15-C16 -69°; N3 on C4 equatorial; C8 on C7 axial; C11 on C12 equatorial; C6 on C7 equatorial; C13 on C12 axial  2.22